Conformers (computed, isolated molecules, atoms numbered as in the SMILES, hydrogens last, machine-learned potential, ±0.1 kcal/mol):

**NC(=O)/C=C\C=N/CC(=O)O**

conformer: shape | energy above the lowest (kcal/mol)
1: H12-N1-C2-O3 -179°; N1-C2-C4-C5 -179°; C4-C5-C6-N7 -180°; C6-N7-C8-C9 -180°; N7-C8-C9-O10 180°; hydrogen bond O11-H···N7 1.91 Å | 0.00
2: H12-N1-C2-O3 -164°; N1-C2-C4-C5 40°; C4-C5-C6-N7 -133°; C6-N7-C8-C9 80°; N7-C8-C9-O10 -19°; hydrogen bond N1-H···O10 2.05 Å | 0.61
3: H12-N1-C2-O3 -9°; N1-C2-C4-C5 52°; C4-C5-C6-N7 -173°; C6-N7-C8-C9 175°; N7-C8-C9-O10 -177°; hydrogen bond O11-H···N7 1.92 Å | 1.87
4: H12-N1-C2-O3 -169°; N1-C2-C4-C5 -166°; C4-C5-C6-N7 -174°; C6-N7-C8-C9 -80°; N7-C8-C9-O10 29° | 2.65

**NC(=O)/C=C\C=N\CC(=O)O**

1: H12-N1-C2-O3 175°; N1-C2-C4-C5 175°; C4-C5-C6-N7 180°; C6-N7-C8-C9 -144°; N7-C8-C9-O10 168°; hydrogen bond O11-H···N7 1.96 Å | 0.00
2: H12-N1-C2-O3 1°; N1-C2-C4-C5 180°; C4-C5-C6-N7 180°; C6-N7-C8-C9 180°; N7-C8-C9-O10 180°; hydrogen bond O11-H···N7 1.93 Å | 0.37
3: H12-N1-C2-O3 -5°; N1-C2-C4-C5 -172°; C4-C5-C6-N7 -179°; C6-N7-C8-C9 110°; N7-C8-C9-O10 -21° | 1.48
4: H12-N1-C2-O3 4°; N1-C2-C4-C5 -37°; C4-C5-C6-N7 155°; C6-N7-C8-C9 70°; N7-C8-C9-O10 -26° | 1.68
5: H12-N1-C2-O3 -176°; N1-C2-C4-C5 180°; C4-C5-C6-N7 179°; C6-N7-C8-C9 -120°; N7-C8-C9-O10 -139° | 1.82

**NC(=O)/C=C/C=N\Cc1ccccc1**

1: H15-N1-C2-O3 177°; N1-C2-C4-C5 179°; C4-C5-C6-N7 176°; C6-N7-C8-C9 -90°; N7-C8-C9-C10 115° | 0.00
2: H15-N1-C2-O3 0°; N1-C2-C4-C5 -179°; C4-C5-C6-N7 180°; C6-N7-C8-C9 169°; N7-C8-C9-C10 -159° | 0.31
3: H15-N1-C2-O3 -160°; N1-C2-C4-C5 23°; C4-C5-C6-N7 171°; C6-N7-C8-C9 -68°; N7-C8-C9-C10 142° | 0.81

**NC(=O)/C=C\C=N/Cc1ccccc1**

1: H15-N1-C2-O3 173°; N1-C2-C4-C5 171°; C4-C5-C6-N7 176°; C6-N7-C8-C9 80°; N7-C8-C9-C10 -155° | 0.00
2: H15-N1-C2-O3 171°; N1-C2-C4-C5 170°; C4-C5-C6-N7 174°; C6-N7-C8-C9 82°; N7-C8-C9-C10 -164° | 0.00
3: H15-N1-C2-O3 1°; N1-C2-C4-C5 175°; C4-C5-C6-N7 175°; C6-N7-C8-C9 82°; N7-C8-C9-C10 -148° | 0.01
4: H15-N1-C2-O3 179°; N1-C2-C4-C5 -179°; C4-C5-C6-N7 -179°; C6-N7-C8-C9 175°; N7-C8-C9-C10 20° | 0.18